## Calculated conformers (isolated molecules, atoms numbered as in the SMILES, hydrogens last, machine-learned potential, ±0.4 kJ/mol)

### O=C(/C=C(\O)Cc1ccccc1)CCl

| conformer | shape | energy above the lowest (kJ/mol) |
| --- | --- | --- |
| 1 | O1-C2-C3-C4 0°; C3-C4-O5-H16 0°; C3-C4-C6-C7 -2°; C4-C6-C7-C8 -91°; O1-C2-C13-Cl14 173°; hydrogen bond O5-H···O1 1.64 Å | 0.0 |
| 2 | O1-C2-C3-C4 1°; C3-C4-O5-H16 1°; C3-C4-C6-C7 -104°; C4-C6-C7-C8 97°; O1-C2-C13-Cl14 177°; hydrogen bond O5-H···O1 1.64 Å | 2.7 |
| 3 | O1-C2-C3-C4 1°; C3-C4-O5-H16 -1°; C3-C4-C6-C7 107°; C4-C6-C7-C8 79°; O1-C2-C13-Cl14 -180°; hydrogen bond O5-H···O1 1.64 Å | 2.7 |
| 4 | O1-C2-C3-C4 0°; C3-C4-O5-H16 -1°; C3-C4-C6-C7 111°; C4-C6-C7-C8 -92°; O1-C2-C13-Cl14 -152°; hydrogen bond O5-H···O1 1.65 Å | 3.2 |
| 5 | O1-C2-C3-C4 0°; C3-C4-O5-H16 0°; C3-C4-C6-C7 3°; C4-C6-C7-C8 -93°; O1-C2-C13-Cl14 2°; hydrogen bond O5-H···O1 1.67 Å | 4.6 |

### CC(C)CNC(=O)[C@@H](N)F

| conformer | shape | energy above the lowest (kJ/mol) |
| --- | --- | --- |
| 1 | C1-C2-C4-N5 -176°; C2-C4-N5-C6 81°; C4-N5-C6-O7 5°; N5-C6-C8-N9 -97°; C6-C8-N9-H22 -176° | 0.0 |
| 2 | C1-C2-C4-N5 -60°; C2-C4-N5-C6 101°; C4-N5-C6-O7 3°; N5-C6-C8-N9 -98°; C6-C8-N9-H22 -175° | 0.9 |
| 3 | C1-C2-C4-N5 -62°; C2-C4-N5-C6 -85°; C4-N5-C6-O7 -3°; N5-C6-C8-N9 23°; C6-C8-N9-H22 -172° | 3.9 |
| 4 | C1-C2-C4-N5 -62°; C2-C4-N5-C6 103°; C4-N5-C6-O7 -1°; N5-C6-C8-N9 27°; C6-C8-N9-H22 -172° | 4.3 |
| 5 | C1-C2-C4-N5 62°; C2-C4-N5-C6 102°; C4-N5-C6-O7 -2°; N5-C6-C8-N9 27°; C6-C8-N9-H22 -172° | 4.8 |

### O=C(C[SiH3])/N=C\CCl

| conformer | shape | energy above the lowest (kJ/mol) |
| --- | --- | --- |
| 1 | O1-C2-C3-Si4 98°; O1-C2-N5-C6 -64°; N5-C6-C7-Cl8 -134° | 0.0 |
| 2 | O1-C2-C3-Si4 -100°; O1-C2-N5-C6 65°; N5-C6-C7-Cl8 129° | 0.1 |
| 3 | O1-C2-C3-Si4 94°; O1-C2-N5-C6 63°; N5-C6-C7-Cl8 133° | 0.6 |
| 4 | O1-C2-C3-Si4 -8°; O1-C2-N5-C6 72°; N5-C6-C7-Cl8 126° | 5.1 |

### C=C/C=C/C=N\[C@@H]1CO1

| conformer | shape | energy above the lowest (kJ/mol) |
| --- | --- | --- |
| 1 | C1-C2-C3-C4 180°; C3-C4-C5-N6 178°; C5-N6-C7-C8 101° | 0.0 |
| 2 | C1-C2-C3-C4 180°; C3-C4-C5-N6 -179°; C5-N6-C7-C8 -133° | 5.6 |
| 3 | C1-C2-C3-C4 -26°; C3-C4-C5-N6 180°; C5-N6-C7-C8 102° | 12.0 |
| 4 | C1-C2-C3-C4 179°; C3-C4-C5-N6 -34°; C5-N6-C7-C8 164° | 15.6 |
| 5 | C1-C2-C3-C4 28°; C3-C4-C5-N6 180°; C5-N6-C7-C8 -133° | 18.2 |

### C=C/C=C\C=N\[C@@H]1CO1

| conformer | shape | energy above the lowest (kJ/mol) |
| --- | --- | --- |
| 1 | C1-C2-C3-C4 180°; C3-C4-C5-N6 180°; C5-N6-C7-C8 78° | 0.0 |
| 2 | C1-C2-C3-C4 178°; C3-C4-C5-N6 -179°; C5-N6-C7-C8 -150° | 6.8 |
| 3 | C1-C2-C3-C4 -178°; C3-C4-C5-N6 3°; C5-N6-C7-C8 79° | 9.7 |
| 4 | C1-C2-C3-C4 -43°; C3-C4-C5-N6 174°; C5-N6-C7-C8 79° | 13.2 |
| 5 | C1-C2-C3-C4 43°; C3-C4-C5-N6 -174°; C5-N6-C7-C8 77° | 13.3 |

### COC(=O)c1ncccc1CCCc1c[nH]cn1

| conformer | shape | energy above the lowest (kJ/mol) |
| --- | --- | --- |
| 1 | C1-O2-C3-O4 2°; O2-C3-C5-N6 52°; C9-C10-C11-C12 62°; C10-C11-C12-C13 65°; C11-C12-C13-C14 -76° | 0.0 |
| 2 | C1-O2-C3-O4 -3°; O2-C3-C5-N6 22°; C9-C10-C11-C12 -112°; C10-C11-C12-C13 48°; C11-C12-C13-C14 -80° | 0.8 |
| 3 | C1-O2-C3-O4 2°; O2-C3-C5-N6 40°; C9-C10-C11-C12 -51°; C10-C11-C12-C13 -55°; C11-C12-C13-C14 -54° | 2.1 |
| 4 | C1-O2-C3-O4 -3°; O2-C3-C5-N6 129°; C9-C10-C11-C12 61°; C10-C11-C12-C13 66°; C11-C12-C13-C14 63° | 3.1 |
| 5 | C1-O2-C3-O4 2°; O2-C3-C5-N6 32°; C9-C10-C11-C12 87°; C10-C11-C12-C13 177°; C11-C12-C13-C14 176° | 4.2 |